Distorted molecules, calculated forces (eV/Å, ±0.009) and positions (Å). Atoms in the order of the SMILES, hydrogens last

[N-]=[N+]=CCCCO

Energy above the relaxed shape: 0.32 eV

{"atoms": ["N", "N", "C", "C", "C", "C", "O", "H", "H", "H", "H", "H", "H", "H", "H"],
 "forces": [[0.26, -0.96, 1.25], [0.25, -0.31, -0.03], [-1.05, 2.76, -0.96], [-0.38, 0.88, 0.88], [-0.57, 0.91, -1.46], [-1.14, -0.43, -2.83], [-0.44, -0.64, 0.9], [0.48, -1.56, -0.54], [0.02, -0.25, -0.09], [0.37, -0.41, -0.24], [-0.14, 0.16, 1.06], [1.02, -1.25, 0.27], [0.13, 0.73, 2.23], [0.8, -0.19, 0.24], [0.39, 0.57, -0.7]],
 "positions": [[1.53, -0.27, 2.52], [1.24, 0.46, 1.7], [1.0, 1.22, 0.72], [0.83, 0.66, -0.69], [-0.6, 0.23, -0.99], [-1.12, -0.83, -0.05], [-0.24, -1.93, -0.11], [0.69, 2.27, 1.01], [1.14, 1.46, -1.37], [1.49, -0.18, -0.79], [-0.61, -0.14, -2.05], [-1.32, 1.14, -1.0], [-1.25, -0.45, 0.91], [-2.16, -1.08, -0.4], [-0.53, -2.58, 0.57]]}

CS(=O)(=O)C(=O)/C=C/[C@@H](O)Cc1ccccc1

Energy above the relaxed shape: 3.21 eV

{"atoms": ["C", "S", "O", "O", "C", "O", "C", "C", "C", "O", "C", "C", "C", "C", "C", "C", "C", "H", "H", "H", "H", "H", "H", "H", "H", "H", "H", "H", "H", "H", "H"],
 "forces": [[-4.75, -7.13, -0.67], [-0.4, 3.39, -1.16], [-0.63, -0.25, -0.53], [2.02, -3.23, 1.74], [-2.81, -1.19, -7.33], [2.58, 1.45, 5.56], [-0.22, -0.42, 1.34], [0.31, 0.35, 1.25], [-2.31, 0.44, -2.97], [2.74, -2.56, 1.66], [-1.33, -0.88, 0.32], [-6.87, 1.69, 2.38], [-1.7, 2.83, -1.52], [6.31, 1.13, -5.16], [-3.0, 1.99, -0.75], [-0.46, -1.58, 0.69], [5.33, -4.82, 2.43], [2.93, 1.62, -0.45], [0.61, 5.37, 1.85], [0.48, 0.15, 0.1], [0.46, 0.2, -0.23], [-0.1, -0.07, -0.59], [-0.17, -0.56, 0.89], [-1.08, 2.42, -0.81], [1.84, 0.38, 0.39], [0.01, 0.2, 0.11], [1.05, -0.54, -0.31], [-2.73, -2.4, 4.82], [0.85, -0.5, 0.18], [-0.47, 1.0, -0.27], [1.5, 1.53, -2.93]],
 "positions": [[-2.38, 1.42, 3.74], [-2.15, 1.24, 2.05], [-2.13, -0.16, 1.73], [-2.97, 2.3, 1.32], [-0.32, 1.77, 2.03], [0.24, 2.09, 2.96], [0.27, 1.76, 0.64], [-0.37, 1.53, -0.5], [0.35, 1.44, -1.78], [1.69, 1.7, -1.8], [0.01, 0.11, -2.51], [0.68, -1.07, -1.79], [0.0, -1.72, -0.64], [0.5, -2.73, 0.06], [1.89, -3.16, -0.35], [2.49, -2.53, -1.44], [1.8, -1.49, -2.21], [-3.54, 0.98, 3.92], [-2.25, 2.33, 4.04], [-1.79, 0.67, 4.25], [1.34, 1.87, 0.69], [-1.45, 1.41, -0.43], [-0.04, 2.23, -2.49], [2.15, 0.83, -1.48], [-1.14, -0.06, -2.6], [0.4, 0.14, -3.52], [-1.0, -1.28, -0.36], [0.11, -3.09, 0.86], [2.27, -3.99, 0.19], [3.44, -3.03, -1.72], [2.35, -1.1, -2.95]]}